Calculated positions (Å), relaxed molecules. Atoms in the order of the SMILES, hydrogens last

atom x y z
O1 -0.12 1.34 -2.84
B2 -0.23 0.89 -1.56
O3 -1.27 1.32 -0.81
C4 0.90 -0.13 -1.09
C5 0.93 -0.32 0.38
S6 1.98 0.35 1.42
O7 -0.13 -1.10 0.75
C8 -0.42 -1.25 2.10
Br9 -1.49 0.24 2.73
H10 -0.84 1.94 -3.07
H11 -1.32 0.97 0.08
H12 0.68 -1.09 -1.57
H13 1.87 0.22 -1.44
H14 0.48 -1.27 2.71
H15 -1.03 -2.14 2.20

SMILES: OB(O)CC(=S)OCBr

---

atom x y z
O1 1.71 1.05 -1.27
N2 0.59 0.74 -0.93
O3 -0.40 1.46 -1.04
C4 0.38 -0.60 -0.31
B5 -0.47 -0.56 1.04
O6 -1.27 0.47 1.35
H7 1.36 -1.05 -0.21
H8 -0.19 -1.17 -1.05
H9 -0.41 -1.49 1.77
H10 -1.28 1.14 0.65

SMILES: O=[N+]([O-])CBO

---

atom x y z
C1 0.72 -0.98 -1.75
P2 -0.28 -1.03 -0.21
C3 0.98 -1.67 0.96
C4 -0.21 0.73 0.24
C5 -1.19 1.28 1.25
C6 -1.34 1.61 -0.19
Br7 -0.96 3.39 -0.77
H8 0.92 -2.00 -2.09
H9 0.17 -0.46 -2.53
H10 1.68 -0.47 -1.59
H11 0.59 -1.60 1.97
H12 1.17 -2.72 0.74
H13 1.91 -1.12 0.89
H14 0.77 1.21 0.24
H15 -0.84 2.06 1.91
H16 -1.91 0.59 1.68
H17 -2.16 1.18 -0.75

SMILES: CP(C)[C@@H]1C[C@H]1Br